Bond strengths (calculated, gas phase, 298.15 K, some bonds left out, machine-learned potential, ±0.02 eV)

**O=c1ccoc(Br)c1**

| bond | radicals formed | bond dissociation enthalpy (eV) |
| --- | --- | --- |
| C-Br | O=c1c[c]occ1 + [Br] | 3.449 |
| C-H | O=c1c[c]oc(Br)c1 + [H] | 4.933 |
| C-H | O=c1[c]coc(Br)c1 + [H] | 5.065 |
| C-H | O=c1[c]c(Br)occ1 + [H] | 5.077 |

**C=CC(SC=CC(F)F)c1ccccc1**

| bond | radicals formed | bond dissociation enthalpy (eV) |
| --- | --- | --- |
| C-S | C=C[CH]c1ccccc1 + FC(F)C=C[S] | 2.112 |
| C-H | C=C[C](SC=CC(F)F)c1ccccc1 + [H] | 3.413 |
| C-C | [CH]=C + FC(F)C=CS[CH]c1ccccc1 | 3.678 |
| C-C | C=C[CH]SC=CC(F)F + [c]1ccccc1 | 3.764 |
| C-S | C=CC([S])c1ccccc1 + [CH]=CC(F)F | 3.806 |
| C-H | C=CC(SC=C[C](F)F)c1ccccc1 + [H] | 3.865 |
| C-F | C=CC(SC=C[CH]F)c1ccccc1 + [F] | 4.459 |
| C-H | C=CC(S[C]=CC(F)F)c1ccccc1 + [H] | 4.513 |
| C-C | [CH]=CSC(C=C)c1ccccc1 + F[CH]F | 4.562 |
| C-H | C=[C]C(SC=CC(F)F)c1ccccc1 + [H] | 4.673 |
| C-H | [CH]=CC(SC=CC(F)F)c1ccccc1 + [H] | 4.857 |
| C-H | C=CC(SC=[C]C(F)F)c1ccccc1 + [H] | 4.871 |
| C-H | C=CC(SC=CC(F)F)c1[c]cccc1 + [H] | 4.887 |
| C-H | C=CC(SC=CC(F)F)c1c[c]ccc1 + [H] | 4.892 |
| C-H | C=CC(SC=CC(F)F)c1cc[c]cc1 + [H] | 4.902 |

**c1cnc2cscc2c1**

| bond | radicals formed | bond dissociation enthalpy (eV) |
| --- | --- | --- |
| C-H | [c]1ccc2cscc2n1 + [H] | 4.589 |
| C-H | [c]1ccnc2cscc12 + [H] | 4.863 |
| C-H | [c]1cnc2cscc2c1 + [H] | 4.915 |
| C-H | [c]1scc2ncccc12 + [H] | 5.104 |
| C-H | [c]1scc2cccnc12 + [H] | 5.192 |

**O=[N+]([O-])OCCC(F)F**

| bond | radicals formed | bond dissociation enthalpy (eV) |
| --- | --- | --- |
| N-O | O=[N+][O-] + [O]CCC(F)F | 1.767 |
| C-O | [O][N+](=O)[O-] + [CH2]CC(F)F | 3.563 |
| C-C | [CH2]O[N+](=O)[O-] + [CH2]C(F)F | 3.975 |
| C-C | [CH2]CO[N+](=O)[O-] + F[CH]F | 4.145 |
| C-H | O=[N+]([O-])OCC[C](F)F + [H] | 4.428 |
| C-H | O=[N+]([O-])OC[CH]C(F)F + [H] | 4.470 |
| C-F | O=[N+]([O-])OCC[CH]F + [F] | 5.255 |

**Nc1ccc(C2CCN=N2)cc1**

| bond | radicals formed | bond dissociation enthalpy (eV) |
| --- | --- | --- |
| C-H | Nc1ccc([C]2CCN=N2)cc1 + [H] | 3.241 |
| C-H | Nc1ccc(C2C[CH]N=N2)cc1 + [H] | 3.736 |
| C-C | Nc1cc[c]cc1 + [CH]1CCN=N1 | 3.891 |
| N-H | [NH]c1ccc(C2CCN=N2)cc1 + [H] | 3.937 |
| C-H | Nc1ccc(C2[CH]CN=N2)cc1 + [H] | 4.271 |
| C-N | [NH2] + [c]1ccc(C2CCN=N2)cc1 | 4.524 |
| C-H | Nc1c[c]c(C2CCN=N2)cc1 + [H] | 4.875 |
| C-H | Nc1[c]cc(C2CCN=N2)cc1 + [H] | 4.906 |

**Cc1csc(C2CC2)n1**

| bond | radicals formed | bond dissociation enthalpy (eV) |
| --- | --- | --- |
| C-H | [CH2]c1csc(C2CC2)n1 + [H] | 3.913 |
| C-H | Cc1csc([C]2CC2)n1 + [H] | 4.270 |
| C-C | [CH3] + [c]1csc(C2CC2)n1 | 4.623 |
| C-H | Cc1csc(C2[CH]C2)n1 + [H] | 4.721 |
| C-C | Cc1cs[c]n1 + [CH]1CC1 | 4.961 |
| C-H | Cc1[c]sc(C2CC2)n1 + [H] | 5.134 |